## Computed reaction enthalpies from bond strengths (gas phase, 298.15 K, bond dissociation enthalpies in kJ/mol, ±2 kJ/mol)

CCn1nccn1 + hydrogen peroxide, OO -> CC(O)n1nccn1 + water, O: ΔH -279.9 kJ/mol
  broken: C-H in CCn1nccn1 387.4, O-O in hydrogen peroxide, OO 209.5
  formed: C-O in CC(O)n1nccn1 380.4, H-O in water, O 496.4